## Bond strengths (computed, gas phase, 298.15 K, machine-learned potential, ±0.4 kcal/mol)

### OCCCB(O)O

bond: radicals formed | bond dissociation enthalpy (kcal/mol)
B-O: O[B]CCCO + hydroxyl radical, [OH] | 151.2
O-H: [O]B(O)CCCO + hydrogen atom, [H] | 114.5
O-H: [O]CCCB(O)O + hydrogen atom, [H] | 107.4
C-B: [CH2]CCO + O[B]O | 105.9
C-H: OC[CH]CB(O)O + hydrogen atom, [H] | 97.1
C-O: hydroxyl radical, [OH] + [CH2]CCB(O)O | 96.4
C-H: O[CH]CCB(O)O + hydrogen atom, [H] | 96.2
C-H: OCC[CH]B(O)O + hydrogen atom, [H] | 95.2
C-C: [CH2]O + [CH2]CB(O)O | 87.7
C-C: [CH2]CO + [CH2]B(O)O | 87.5

### OCCCC(F)(F)F

C-F: OCCC[C](F)F + fluorine atom, [F] | 127.8
O-H: [O]CCCC(F)(F)F + hydrogen atom, [H] | 105.5
C-H: OCC[CH]C(F)(F)F + hydrogen atom, [H] | 102.2
C-C: [CH2]CCO + F[C](F)F | 102.2
C-H: OC[CH]CC(F)(F)F + hydrogen atom, [H] | 100.6
C-H: O[CH]CCC(F)(F)F + hydrogen atom, [H] | 95.4
C-O: hydroxyl radical, [OH] + [CH2]CCC(F)(F)F | 94.7
C-C: [CH2]CO + [CH2]C(F)(F)F | 93.6
C-C: [CH2]O + [CH2]CC(F)(F)F | 87.7

### OCCCCCBr

O-H: [O]CCCCCBr + hydrogen atom, [H] | 104.8
C-H: OC[CH]CCCBr + hydrogen atom, [H] | 99.4
C-H: OCC[CH]CCBr + hydrogen atom, [H] | 98.9
C-H: OCCCC[CH]Br + hydrogen atom, [H] | 98.8
C-H: OCCC[CH]CBr + hydrogen atom, [H] | 95.9
C-H: O[CH]CCCCBr + hydrogen atom, [H] | 95.0
C-O: hydroxyl radical, [OH] + [CH2]CCCCBr | 94.2
C-C: [CH2]CCCO + [CH2]Br | 90.1
C-C: [CH2]CO + [CH2]CCBr | 89.6
C-C: [CH2]CCO + [CH2]CBr | 87.4
C-C: [CH2]O + [CH2]CCCBr | 86.3
C-Br: [CH2]CCCCO + bromine atom, [Br] | 71.6

### OCCCCCCF

C-F: [CH2]CCCCCO + fluorine atom, [F] | 113.1
O-H: [O]CCCCCCF + hydrogen atom, [H] | 104.5
C-H: OCCCCC[CH]F + hydrogen atom, [H] | 99.6
C-H: OC[CH]CCCCF + hydrogen atom, [H] | 99.4
C-H: OCCCC[CH]CF + hydrogen atom, [H] | 99.1
C-H: OCCC[CH]CCF + hydrogen atom, [H] | 98.9
C-H: OCC[CH]CCCF + hydrogen atom, [H] | 98.7
C-H: O[CH]CCCCCF + hydrogen atom, [H] | 95.2
C-O: hydroxyl radical, [OH] + [CH2]CCCCCF | 93.9
C-C: [CH2]CCCCO + [CH2]F | 91.8
C-C: [CH2]CCCO + [CH2]CF | 90.1
C-C: [CH2]CO + [CH2]CCCF | 89.0
C-C: [CH2]CCO + [CH2]CCF | 89.0
C-C: [CH2]O + [CH2]CCCCF | 86.1

### OCCCc1cccs1

C-H: OCCCc1cc[c]s1 + hydrogen atom, [H] | 117.5
C-H: OCCCc1[c]ccs1 + hydrogen atom, [H] | 115.5
C-H: OCCCc1c[c]cs1 + hydrogen atom, [H] | 115.1
C-C: [CH2]CCO + [c]1cccs1 | 108.8
O-H: [O]CCCc1cccs1 + hydrogen atom, [H] | 104.8
C-H: OC[CH]Cc1cccs1 + hydrogen atom, [H] | 100.4
C-O: hydroxyl radical, [OH] + [CH2]CCc1cccs1 | 94.8
C-H: O[CH]CCc1cccs1 + hydrogen atom, [H] | 94.7
C-C: [CH2]O + [CH2]Cc1cccs1 | 87.6
C-H: OCC[CH]c1cccs1 + hydrogen atom, [H] | 85.6
C-C: [CH2]CO + [CH2]c1cccs1 | 75.7

### [N-]=[N+]=CCCCBr

C-H: [N-]=[N+]=CCC[CH]Br + hydrogen atom, [H] | 99.2
C-H: [N-]=[N+]=CC[CH]CBr + hydrogen atom, [H] | 96.7
C-H: [N-]=[N+]=[C]CCCBr + hydrogen atom, [H] | 95.0
C-C: [CH2]CC=[N+]=[N-] + [CH2]Br | 90.7
C-C: [CH]=[N+]=[N-] + [CH2]CCBr | 86.5
C-H: [N-]=[N+]=C[CH]CCBr + hydrogen atom, [H] | 74.7
C-Br: [CH2]CCC=[N+]=[N-] + bromine atom, [Br] | 71.6
C-C: [CH2]C=[N+]=[N-] + [CH2]CBr | 69.6

### [N-]=[N+]=CCCCC1CC1

C-H: [N-]=[N+]=CCCCC1[CH]C1 + hydrogen atom, [H] | 108.8
C-H: [N-]=[N+]=CCCC[C]1CC1 + hydrogen atom, [H] | 105.9
C-H: [N-]=[N+]=CC[CH]CC1CC1 + hydrogen atom, [H] | 99.4
C-C: [CH2]CCC=[N+]=[N-] + [CH]1CC1 | 98.5
C-H: [N-]=[N+]=CCC[CH]C1CC1 + hydrogen atom, [H] | 96.4
C-H: [N-]=[N+]=[C]CCCC1CC1 + hydrogen atom, [H] | 95.3
C-C: [CH2]CC=[N+]=[N-] + [CH2]C1CC1 | 87.1
C-C: [CH]=[N+]=[N-] + [CH2]CCC1CC1 | 86.2
C-H: [N-]=[N+]=C[CH]CCC1CC1 + hydrogen atom, [H] | 73.2
C-C: [CH2]C=[N+]=[N-] + [CH2]CC1CC1 | 71.3

### [N-]=[N+]=CCCCF

C-F: [CH2]CCC=[N+]=[N-] + fluorine atom, [F] | 113.2
C-H: [N-]=[N+]=CC[CH]CF + hydrogen atom, [H] | 100.5
C-H: [N-]=[N+]=CCC[CH]F + hydrogen atom, [H] | 99.9
C-H: [N-]=[N+]=[C]CCCF + hydrogen atom, [H] | 95.9
C-C: [CH2]CC=[N+]=[N-] + [CH2]F | 92.5
C-C: [CH]=[N+]=[N-] + [CH2]CCF | 86.1
C-H: [N-]=[N+]=C[CH]CCF + hydrogen atom, [H] | 73.9
C-C: [CH2]C=[N+]=[N-] + [CH2]CF | 72.2